Conformers, computed (isolated molecules, atoms numbered as in the SMILES, hydrogens last, from a machine-learned potential, ±0.4 kJ/mol)

**CC(C)(C)C/C=C/CN=[N+]=[N-]**

| conformer | shape | energy above the lowest (kJ/mol) |
| --- | --- | --- |
| 1 | C1-C2-C5-C6 -59°; C2-C5-C6-C7 -114°; C6-C7-C8-N9 -111°; C7-C8-N9-N10 60° | 0.0 |
| 2 | C1-C2-C5-C6 -62°; C2-C5-C6-C7 115°; C6-C7-C8-N9 -112°; C7-C8-N9-N10 60° | 2.2 |
| 3 | C1-C2-C5-C6 -62°; C2-C5-C6-C7 116°; C6-C7-C8-N9 7°; C7-C8-N9-N10 66° | 4.1 |
| 4 | C1-C2-C5-C6 60°; C2-C5-C6-C7 115°; C6-C7-C8-N9 1°; C7-C8-N9-N10 -179° | 7.4 |
| 5 | C1-C2-C5-C6 59°; C2-C5-C6-C7 113°; C6-C7-C8-N9 121°; C7-C8-N9-N10 178° | 7.8 |

**CC(C)(C)C/C=C\CN=[N+]=[N-]**

| conformer | shape | energy above the lowest (kJ/mol) |
| --- | --- | --- |
| 1 | C1-C2-C5-C6 -174°; C2-C5-C6-C7 -105°; C6-C7-C8-N9 -107°; C7-C8-N9-N10 58° | 0.0 |
| 2 | C1-C2-C5-C6 59°; C2-C5-C6-C7 123°; C6-C7-C8-N9 -125°; C7-C8-N9-N10 60° | 0.8 |
| 3 | C1-C2-C5-C6 -55°; C2-C5-C6-C7 -104°; C6-C7-C8-N9 113°; C7-C8-N9-N10 64° | 3.8 |
| 4 | C1-C2-C5-C6 -174°; C2-C5-C6-C7 -100°; C6-C7-C8-N9 121°; C7-C8-N9-N10 -173° | 5.3 |

**C=C[C@@H](OC/C=C/CC(C)=O)P(C)C**

| conformer | shape | energy above the lowest (kJ/mol) |
| --- | --- | --- |
| 1 | C1-C2-C3-O4 -12°; C2-C3-O4-C5 -83°; C3-O4-C5-C6 -76°; O4-C5-C6-C7 120°; C6-C7-C8-C9 117° | 0.0 |
| 2 | C1-C2-C3-O4 -11°; C2-C3-O4-C5 -84°; C3-O4-C5-C6 -75°; O4-C5-C6-C7 118°; C6-C7-C8-C9 -119° | 2.2 |
| 3 | C1-C2-C3-O4 129°; C2-C3-O4-C5 -73°; C3-O4-C5-C6 -72°; O4-C5-C6-C7 117°; C6-C7-C8-C9 112° | 2.5 |
| 4 | C1-C2-C3-O4 140°; C2-C3-O4-C5 -152°; C3-O4-C5-C6 79°; O4-C5-C6-C7 9°; C6-C7-C8-C9 111° | 6.5 |
| 5 | C1-C2-C3-O4 132°; C2-C3-O4-C5 -70°; C3-O4-C5-C6 -179°; O4-C5-C6-C7 1°; C6-C7-C8-C9 112° | 7.0 |

**C=C[C@@H](OC/C=C\CC(C)=O)P(C)C**

| conformer | shape | energy above the lowest (kJ/mol) |
| --- | --- | --- |
| 1 | C1-C2-C3-O4 -14°; C2-C3-O4-C5 -78°; C3-O4-C5-C6 171°; O4-C5-C6-C7 121°; C6-C7-C8-C9 -106° | 0.0 |
| 2 | C1-C2-C3-O4 131°; C2-C3-O4-C5 -67°; C3-O4-C5-C6 -169°; O4-C5-C6-C7 102°; C6-C7-C8-C9 -69° | 0.6 |
| 3 | C1-C2-C3-O4 132°; C2-C3-O4-C5 -71°; C3-O4-C5-C6 -72°; O4-C5-C6-C7 121°; C6-C7-C8-C9 103° | 0.7 |
| 4 | C1-C2-C3-O4 145°; C2-C3-O4-C5 -91°; C3-O4-C5-C6 75°; O4-C5-C6-C7 -126°; C6-C7-C8-C9 90° | 3.6 |
| 5 | C1-C2-C3-O4 131°; C2-C3-O4-C5 -71°; C3-O4-C5-C6 -171°; O4-C5-C6-C7 -14°; C6-C7-C8-C9 111° | 7.8 |

**O=[N+]([O-])CC[C@@H](F)Br**

| conformer | shape | energy above the lowest (kJ/mol) |
| --- | --- | --- |
| 1 | O1-N2-C4-C5 -91°; N2-C4-C5-C6 70°; C4-C5-C6-F7 61° | 0.0 |
| 2 | O1-N2-C4-C5 93°; N2-C4-C5-C6 -66°; C4-C5-C6-F7 175° | 0.4 |
| 3 | O1-N2-C4-C5 90°; N2-C4-C5-C6 179°; C4-C5-C6-F7 -56° | 1.1 |
| 4 | O1-N2-C4-C5 41°; N2-C4-C5-C6 77°; C4-C5-C6-F7 -54° | 2.4 |
| 5 | O1-N2-C4-C5 -88°; N2-C4-C5-C6 176°; C4-C5-C6-F7 59° | 3.4 |

**C=C(C)C/C=C/OC(F)(F)F**

| conformer | shape | energy above the lowest (kJ/mol) |
| --- | --- | --- |
| 1 | C1-C2-C4-C5 111°; C2-C4-C5-C6 117°; C5-C6-O7-C8 175°; C6-O7-C8-F9 179° | 0.0 |
| 2 | C1-C2-C4-C5 -9°; C2-C4-C5-C6 116°; C5-C6-O7-C8 178°; C6-O7-C8-F9 60° | 0.4 |
| 3 | C1-C2-C4-C5 -12°; C2-C4-C5-C6 117°; C5-C6-O7-C8 152°; C6-O7-C8-F9 -60° | 0.6 |
| 4 | C1-C2-C4-C5 105°; C2-C4-C5-C6 -17°; C5-C6-O7-C8 -172°; C6-O7-C8-F9 60° | 1.8 |
| 5 | C1-C2-C4-C5 119°; C2-C4-C5-C6 -116°; C5-C6-O7-C8 -178°; C6-O7-C8-F9 179° | 3.2 |